Computed geometry of CC#C/C=C\OCC(=O)OC, C8H10O3 (isolated molecules, Å, at the energy minimum)

21
CC#C/C=C\OCC(=O)OC C8H10O3
C 2.582 1.292 -0.345
O -1.837 -1.475 -0.969
O 1.035 -1.316 1.180
C -0.077 -1.153 0.745
C -1.199 0.743 -1.801
H 2.711 0.621 0.504
H -0.573 -2.894 -0.337
H -3.025 -0.262 -2.012
C -2.023 -0.301 -1.611
C -0.587 0.278 2.497
H 3.342 1.053 -1.088
H 0.201 0.979 2.236
C -0.542 -1.824 -0.531
O -1.022 -0.419 1.325
H 0.206 -1.628 -1.297
H -1.626 1.553 -2.377
H -0.215 -0.424 3.239
H -1.461 0.803 2.864
H 2.744 2.316 -0.012
C 1.242 1.129 -0.897
C 0.125 0.930 -1.314

Rotational constants (GHz): 1.228, 1.078, 0.762